## Deprotonation enthalpies, computed (gas phase, 298.15 K, machine-learned potential, ±3 kJ/mol)

### COC(=O)c1ccc2cc(N)oc2c1

ion formed: atom | deprotonation enthalpy (kJ/mol)
COC(=O)c1ccc2cc([NH-])oc2c1: N | 1427.7

### COC(=O)c1ccc2cc(NC(C)=O)oc2c1

COC(=O)c1ccc2cc([N-]C(C)=O)oc2c1: N | 1387.6
[CH2-]C(=O)Nc1cc2ccc(C(=O)OC)cc2o1: C | 1489.5